Reaction enthalpies from bond strengths, calculated (isolated molecules, 298.15 K, bond dissociation enthalpies in kJ/mol, from a machine-learned potential, ±2 kJ/mol)

CC(=O)CC1C=CCC1 + BrBr → CC(=O)CC1C=CC(Br)C1 + Br; broken C-H in CC(=O)CC1C=CCC1 353, Br-Br in BrBr 192; formed C-Br in CC(=O)CC1C=CC(Br)C1 241, H-Br in Br 365; ΔH 545 - 606 = -61 kJ/mol

CC(=O)NC1C=CCC1 + S → CC(=O)S + NC1C=CCC1; broken C-N in CC(=O)NC1C=CCC1 404, S-H in S 380; formed C-S in CC(=O)S 310, N-H in NC1C=CCC1 419; ΔH 784 - 729 = 55 kJ/mol